# Computed reaction thermochemistry (isolated molecules, 298.15 K, ±0.9 kcal/mol)

reaction: heat of reaction (kcal/mol); Gibbs energy of reaction (kcal/mol); log10 K
CC(=O)NCCC(CS(C)(=O)=O)C1CC1 + ClCl ⇌ CC(=O)NCCC(CS(=O)(=O)CCl)C1CC1 + Cl: -22.7; -22.2; 16.3
CC(=O)OC(CCC(C)C)CC(F)(F)F + ClCl ⇌ CC(=O)OC(CCC(C)(C)Cl)CC(F)(F)F + Cl: -33.7; -32.9; 24.1
CC(=O)OC(CCC=O)CC(N)=O + [H][H] ⇌ CC(=O)OC(CCCO)CC(N)=O: -16.1; -8.0; 5.9